Geometry (computed, gas phase, Å, at the energy minimum)

22
C10H8N2O2
C -1.462 -3.372 0.456
H -0.966 -3.846 -0.385
H -1.200 -3.900 1.372
H -0.229 2.731 1.475
N -0.211 -1.482 -0.363
H -2.260 -1.546 2.297
C 1.013 2.514 -0.242
H -2.541 -3.453 0.328
O 2.787 1.312 -3.090
C -1.050 -1.934 0.541
C 1.070 0.302 -1.270
H 1.432 -0.367 -2.034
C 1.464 1.610 -1.222
H -1.586 0.840 2.445
C 0.167 -0.172 -0.292
O 2.743 3.274 -2.173
C 0.138 2.060 0.709
C -1.203 0.195 1.664
N 2.404 2.101 -2.241
H 1.362 3.533 -0.262
C -0.301 0.715 0.705
C -1.573 -1.115 1.583
SMILES: Cc1ccc2ccc([N+](=O)[O-])cc2n1

48
C14H24BN5O4
H -2.013 0.382 -0.167
N 0.841 0.460 -0.938
H -2.158 -3.352 0.485
C 0.780 -0.598 1.361
O 0.583 0.093 3.617
O 2.395 1.165 -4.643
H -0.619 -2.860 1.104
N 2.697 0.943 -2.360
N 0.712 2.590 -4.733
H -2.442 -2.568 2.688
C 0.362 -0.267 4.961
H 0.439 -1.938 -4.001
H -3.256 -1.436 1.638
H 0.669 3.391 1.691
H -1.321 0.854 -4.181
C 0.014 -0.817 2.678
H -0.541 -2.120 -1.074
H 2.788 0.450 -0.394
N -0.153 1.639 0.945
H -2.242 -1.768 -1.166
C -1.104 -0.153 -0.443
H 0.238 -1.836 3.026
H -1.882 -0.528 3.611
C -1.361 -1.657 -0.527
B -0.330 -0.423 -3.080
O -0.990 -0.046 -4.209
H 1.434 1.921 2.277
H -1.697 0.310 2.100
H 1.767 -0.222 1.636
H 0.687 -1.295 5.149
N 0.980 2.310 -3.386
O 0.421 -1.555 -3.120
H 0.955 0.410 5.570
C 1.559 1.900 -5.407
H -0.730 1.428 -1.958
C -0.400 0.411 -1.727
H -0.686 -0.172 5.253
H 1.779 2.518 0.632
C 1.006 2.399 1.400
C -1.504 -0.637 2.595
H 0.941 -1.545 0.850
H -0.666 2.189 0.267
C 2.124 0.641 -1.231
C 0.128 0.347 0.369
H 1.668 1.848 -6.475
C 1.972 1.459 -3.380
C -2.268 -1.794 1.937
C -1.577 -2.470 0.758
SMILES: CN[C@@]12C[C@@H](OC)CCCC[C@@H]1[C@H](B(O)O)N2/C=N\c1nnco1

48
C14H24BN5O4
C -0.333 0.321 -0.098
H -0.728 0.696 3.010
C -0.715 -1.787 1.454
H 4.687 -2.473 -4.595
H -0.539 -1.002 -2.624
H -2.111 0.242 3.947
C 1.400 -1.023 -0.069
C -1.276 -1.194 -1.838
N -1.440 -0.107 -0.893
H -0.985 -2.107 -1.320
H 0.156 1.906 1.231
C 0.218 -0.732 0.900
H -0.516 2.452 -0.284
N 1.008 0.225 -0.799
H 1.231 -1.904 -0.698
H -1.977 0.667 -1.254
C -0.619 1.692 0.495
B 2.762 -1.114 0.763
H -2.237 -1.380 -2.314
C -1.646 0.106 2.971
H -0.178 -2.730 1.565
H -2.793 -0.112 1.134
O 3.145 -1.142 -4.135
H -2.166 -1.985 3.034
C -3.012 3.562 -0.189
C -2.572 0.656 1.873
O 3.936 -0.517 0.510
N 1.921 0.472 -3.043
H -2.050 3.934 -0.554
H -1.953 2.709 1.818
H 4.024 -0.275 -0.437
H -3.758 3.699 -0.967
O 2.617 -1.858 1.906
H -3.299 4.145 0.691
H 3.456 -1.927 2.367
H -0.546 -1.621 3.593
C 2.956 -0.391 -3.016
C 1.156 0.728 -2.027
H -3.526 0.967 2.298
O -2.971 2.185 0.112
C -1.283 -1.378 2.824
C 4.301 -1.789 -3.862
H -1.530 -1.954 0.750
N 4.804 -1.491 -2.720
N 3.922 -0.561 -2.161
C -2.015 1.862 1.123
H 0.425 1.513 -2.210
H 0.649 -0.184 1.738
SMILES: CN[C@@]12C[C@@H](OC)CCCC[C@H]1[C@H](B(O)O)N2/C=N\c1nnco1

48
C14H24BN5O4
H -0.159 -1.265 -3.131
H -2.002 -3.427 0.326
H -1.287 -1.460 -1.179
O -0.490 -3.772 -1.071
H 2.036 0.899 0.132
C -3.293 4.641 1.466
C 2.570 -1.209 1.668
H -3.612 5.643 1.685
O 0.076 3.932 -0.533
C 0.301 -0.280 -3.144
N -2.731 2.273 -0.890
C 2.572 -2.143 0.462
C -0.449 -1.429 -0.478
C -1.867 1.311 -1.068
C 0.378 -2.693 -0.731
O -3.238 4.257 0.171
C -2.795 2.972 0.271
C 1.087 0.515 0.515
H -1.946 -5.013 -0.456
N -0.740 1.019 -0.431
H -2.063 0.660 -1.914
H 2.640 -1.554 -0.456
N 0.999 -0.035 -1.889
H 1.033 -0.271 -3.949
C -1.338 -4.218 -0.034
H 2.643 -1.800 2.584
H 0.840 -3.106 1.346
C 1.349 -0.302 1.766
H -0.890 -1.437 0.519
H -0.469 0.461 -3.380
H 3.466 -0.584 1.629
H 3.481 -2.745 0.502
H -0.776 -4.618 0.812
C 1.352 -3.074 0.380
C 0.014 1.626 0.676
H 1.497 0.402 2.588
N -2.944 3.723 2.294
H 0.457 -0.875 2.025
C 0.254 -0.089 -0.665
H 1.705 4.472 1.150
H -0.539 1.548 1.615
B 0.507 3.112 0.465
N -2.614 2.608 1.510
H 1.514 0.834 -1.936
H 0.963 -2.543 -1.639
O 1.463 3.559 1.321
H -0.634 3.570 -1.069
H 1.676 -4.092 0.163
SMILES: CN[C@@]12C[C@H](OC)CCCC[C@@H]1[C@@H](B(O)O)N2/C=N\c1nnco1

19
C6H10N2O
C 0.441 -0.708 0.889
H -0.664 0.724 2.060
C 0.371 -2.038 0.767
C -0.348 0.626 -1.140
H 1.469 -0.434 -0.968
C -1.184 1.590 -0.372
H -1.245 -1.062 -0.787
H -0.158 -0.719 2.949
H 0.634 -2.533 -0.159
C 0.134 -0.008 2.179
O -1.157 -0.463 -1.540
H -0.612 1.673 -2.843
C 0.840 0.143 -0.288
H 0.072 -2.661 1.598
H 1.013 0.537 2.526
N -1.842 2.317 0.240
H 0.679 0.672 -2.857
H 1.400 1.021 0.031
N 0.157 1.324 -2.285
SMILES: C=C(C)C[C@@](N)(O)C#N

41
C16H17N3O3SSi
N -0.330 -1.193 -1.467
C 0.673 -0.494 0.605
C 3.227 -2.849 1.673
N 2.070 -0.860 -1.468
H -3.547 1.970 -0.646
O 2.332 -2.109 0.859
C -2.215 1.982 3.716
C -0.367 -1.496 -2.834
H -3.095 0.264 -0.534
S -0.221 -1.601 -5.325
Si -1.175 1.709 -0.012
C -1.357 1.371 3.123
H -2.965 2.540 4.218
H 3.889 -2.183 2.227
H -1.391 4.142 0.059
H -0.748 2.832 -2.121
H -3.403 1.195 0.936
H 1.044 -0.118 -3.844
H 0.359 -0.065 4.410
C 0.704 -0.876 -0.821
C 1.422 -1.054 2.840
H 2.681 -3.490 2.366
C -1.280 -2.465 -3.331
C 1.506 -1.229 1.466
H 0.607 1.773 -1.761
H -0.893 1.107 -2.435
H 0.168 3.646 0.707
H -1.934 -3.055 -2.705
H 2.052 -1.613 3.515
H -1.277 3.542 1.716
C -2.977 1.242 -0.066
C -0.237 0.458 1.088
C -0.482 1.841 -1.745
O 2.678 0.196 -1.368
O 2.443 -1.852 -2.060
C 0.308 -0.905 -3.876
C 0.473 -0.179 3.341
C -0.354 0.563 2.495
H 3.807 -3.458 0.990
N -1.293 -2.641 -4.635
C -0.899 3.413 0.706
SMILES: C#Cc1ccc(OC)c(/C(=N/c2cnsc2)[N+](=O)[O-])c1[Si](C)(C)C